**Calculated electron affinities of radicals (gas phase, 298.15 K, ±0.5 kcal/mol)**

| radical | anion | electron affinity (kcal/mol) |
| --- | --- | --- |
| CCCC(C[O])CC(C)=O | CCCC(C[O-])CC(C)=O | 51.4 |
| CCCC([CH]C(C)=O)CO | CCCC([CH-]C(C)=O)CO | 51.9 |
| [CH2]C(=O)CC(CO)CCC | [CH2-]C(=O)CC(CO)CCC | 54.9 |